A distorted molecule, computed positions (Å) and forces (eV/Å, ±0.009). Atoms in the order of the SMILES, hydrogens last

ClCC/C=C/Br

Energy above the relaxed shape: 3.93 eV

12
positions, forces
Cl 1.23 -3.03 -0.38 -1.51 1.71 0.15
C -0.02 -1.61 -0.13 3.51 1.10 4.40
C 0.59 -0.17 -0.36 -4.08 -4.90 -8.30
C -0.51 0.81 -0.30 4.33 -1.79 0.52
C -0.33 1.86 0.37 7.17 1.97 6.15
Br -1.35 3.12 0.95 -3.72 3.52 0.64
H -0.25 -1.56 0.98 0.58 -0.76 -1.03
H -0.94 -1.85 -0.50 -2.14 -0.64 -2.17
H 1.00 -0.40 -1.57 -0.71 1.46 3.25
H 1.34 -0.02 0.25 3.80 1.01 3.04
H -1.36 0.91 -0.76 -4.79 -1.11 -3.31
H 0.74 2.11 1.27 -2.45 -1.58 -3.33